## Diels-Alder reaction with 1,3-butadiene with C=CC=C by substituent (computed, isolated molecules, 298.15 K, from a machine-learned potential, ±0.03 eV)

substituent: molecule | product | reaction enthalpy (eV)
- bromo: C=CC(Br)OC(=O)CC=O | O=CCC(=O)OC(Br)C1CC=CCC1 | -1.831
- hydroxy: C=CC(O)OC(=O)CC=O | O=CCC(=O)OC(O)C1CC=CCC1 | -1.823
- 4-aminophenyl: C=CC(OC(=O)CC=O)c1ccc(N)cc1 | Nc1ccc(C(OC(=O)CC=O)C2CC=CCC2)cc1 | -1.808
- fluoromethyl: C=CC(CF)OC(=O)CC=O | O=CCC(=O)OC(CF)C1CC=CCC1 | -1.805
- methoxycarbonyl: C=CC(OC(=O)CC=O)C(=O)OC | COC(=O)C(OC(=O)CC=O)C1CC=CCC1 | -1.792
- dimethylamino: C=CC(OC(=O)CC=O)N(C)C | CN(C)C(OC(=O)CC=O)C1CC=CCC1 | -1.771
- 2-oxopropyl: C=CC(CC(C)=O)OC(=O)CC=O | CC(=O)CC(OC(=O)CC=O)C1CC=CCC1 | -1.760
- methylsulfonyl: C=CC(OC(=O)CC=O)S(C)(=O)=O | CS(=O)(=O)C(OC(=O)CC=O)C1CC=CCC1 | -1.710